## Computed vibrations of CC[C@](O)(Cc1cccs1)OC, C9H14O2S (isolated molecules, harmonic)

Harmonic vibrations (cm^-1): 18, 61, 75, 92, 124, 189, 212, 223, 232, 266, 313, 344, 391, 427, 469, 496, 518, 580, 607, 650, 711, 720, 764, 768, 798, 845, 871, 893, 913, 977, 1014, 1030, 1064, 1092, 1100, 1119, 1141, 1184, 1186, 1215, 1230, 1249, 1293, 1312, 1340, 1378, 1398, 1416, 1435, 1472, 1474, 1480, 1487, 1511, 1512, 1519, 1523, 1572, 3028, 3048, 3051, 3067, 3096, 3103, 3119, 3127, 3135, 3142, 3204, 3225, 3252, 3761
Zero-point energy: 136.7 kcal/mol
Entropy at 298.15 K (vibrations below 60 cm^-1 counted as 60): 471.2 J/(mol K)
Rotational constants (GHz): 1.495, 0.542, 0.455